Conformers (computed, gas phase, atoms numbered as in the SMILES, hydrogens last, ±0.4 kJ/mol):

C=Cc1c([C@H]([P@](C)C/C=N/O)[C@@]2(F)O[C@H]2C=O)cnn1C(F)(F)F

conformer: shape | ΔE (kJ/mol)
- 1: C1-C2-C3-C4 52°; C3-C4-C5-P6 -131°; C4-C5-P6-C7 174°; C5-P6-C8-C9 -180°; P6-C8-C9-N10 -109° | 0.00
- 2: C1-C2-C3-C4 -146°; C3-C4-C5-P6 -131°; C4-C5-P6-C7 -177°; C5-P6-C8-C9 -66°; P6-C8-C9-N10 119° | 0.04
- 3: C1-C2-C3-C4 -56°; C3-C4-C5-P6 -96°; C4-C5-P6-C7 -103°; C5-P6-C8-C9 -73°; P6-C8-C9-N10 105° | 0.71
- 4: C1-C2-C3-C4 37°; C3-C4-C5-P6 -93°; C4-C5-P6-C7 -61°; C5-P6-C8-C9 -177°; P6-C8-C9-N10 -9° | 2.87
- 5: C1-C2-C3-C4 -151°; C3-C4-C5-P6 -103°; C4-C5-P6-C7 60°; C5-P6-C8-C9 179°; P6-C8-C9-N10 -108° | 8.21

C=Cc1c([C@H]([P@](C)C/C=N\O)[C@]2(F)O[C@H]2C=O)cnn1C(F)(F)F

- 1: C1-C2-C3-C4 -42°; C3-C4-C5-P6 -118°; C4-C5-P6-C7 156°; C5-P6-C8-C9 -86°; P6-C8-C9-N10 139° | 0.00
- 2: C1-C2-C3-C4 38°; C3-C4-C5-P6 -94°; C4-C5-P6-C7 -58°; C5-P6-C8-C9 -178°; P6-C8-C9-N10 -102° | 8.60
- 3: C1-C2-C3-C4 42°; C3-C4-C5-P6 -98°; C4-C5-P6-C7 -60°; C5-P6-C8-C9 -179°; P6-C8-C9-N10 -103° | 9.38
- 4: C1-C2-C3-C4 142°; C3-C4-C5-P6 -114°; C4-C5-P6-C7 156°; C5-P6-C8-C9 -92°; P6-C8-C9-N10 -79° | 14.34
- 5: C1-C2-C3-C4 139°; C3-C4-C5-P6 -133°; C4-C5-P6-C7 156°; C5-P6-C8-C9 50°; P6-C8-C9-N10 97° | 16.63

CC(C)(C)/C=C(\Oc1ccccc1)C1CC1

- 1: C1-C2-C5-C6 13°; C5-C6-O7-C8 90°; C6-O7-C8-C9 177°; C5-C6-C14-C15 -153° | 0.00
- 2: C1-C2-C5-C6 -60°; C5-C6-O7-C8 -104°; C6-O7-C8-C9 9°; C5-C6-C14-C15 -128° | 1.50
- 3: C1-C2-C5-C6 178°; C5-C6-O7-C8 -122°; C6-O7-C8-C9 -157°; C5-C6-C14-C15 -26° | 1.80
- 4: C1-C2-C5-C6 -66°; C5-C6-O7-C8 -127°; C6-O7-C8-C9 -150°; C5-C6-C14-C15 72° | 4.12
- 5: C1-C2-C5-C6 -121°; C5-C6-O7-C8 -107°; C6-O7-C8-C9 -166°; C5-C6-C14-C15 -25° | 4.72